Calculated proton affinities (gas phase, 298.15 K, ±1.8 kJ/mol)

CCC=CC=N

| ion formed | atom | proton affinity (kJ/mol) |
| --- | --- | --- |
| CCC=CC=[NH2+] | N | 948 |

CCN=CC=CN

| ion formed | atom | proton affinity (kJ/mol) |
| --- | --- | --- |
| CC[NH+]=CC=CN | N | 1001 |
| CCN=CC=C[NH3+] | N | 902 |

CN(C)C=CC=N

| ion formed | atom | proton affinity (kJ/mol) |
| --- | --- | --- |
| CN(C)C=CC=[NH2+] | N | 1036 |
| C[NH+](C)C=CC=N | N | 897 |

CN(C)C=CC=NS

| ion formed | atom | proton affinity (kJ/mol) |
| --- | --- | --- |
| CN(C)C=CC=[NH+]S | N | 1004 |
| C[NH+](C)C=CC=NS | N | 900 |
| CN(C)C=CC=N[SH2+] | S | 868 |

CN(C)N=CC=CCO

| ion formed | atom | proton affinity (kJ/mol) |
| --- | --- | --- |
| CN(C)[NH+]=CC=CCO | N | 944 |
| C[NH+](C)N=CC=CCO | N | 943 |

CN=CC=CP(C)C

| ion formed | atom | proton affinity (kJ/mol) |
| --- | --- | --- |
| CN=CC=C[PH+](C)C | P | 972 |
| C[NH+]=CC=CP(C)C | N | 970 |

COC=CC=N

| ion formed | atom | proton affinity (kJ/mol) |
| --- | --- | --- |
| COC=CC=[NH2+] | N | 967 |